Computed reaction enthalpies from bond strengths (isolated molecules, 298.15 K, bond dissociation enthalpies in kJ/mol, ±2 kJ/mol):

C=Cc1cc2ccc(Br)cc2o1 + methane, C → bromomethane, CBr + C=Cc1cc2ccccc2o1; broken Br-C in C=Cc1cc2ccc(Br)cc2o1 343, C-H in methane, C 438; formed Br-C in bromomethane, CBr 294, C-H in C=Cc1cc2ccccc2o1 473; ΔH 781 - 767 = 14 kJ/mol